Enthalpies of isomers (calculated, gas phase, 298.15 K)

C7H12N2 (±0.8 kJ/mol):

isomer: relative enthalpy (kJ/mol)
- NC[C@@H]1C=C[C@H](N)C=C1: 1
- NC[C@@H]1C=C[C@@H](N)C=C1: 0

C12H13O2P (±3 kJ/mol):

- C#Cc1ccc(C(=O)O)c(P(C)C)c1C: 209
- CP(C)c1ccc(Oc2ccccc2)o1: 190
- CP(C)Oc1cccc2c(O)cccc12: 30
- CP(C)(=O)c1cccc(-c2ccco2)c1: 0

C6H9NO4S (±2 kJ/mol):

- CS(=O)(=O)[C@]12CC[C@@]1([N+](=O)[O-])C2: 442
- CC(=O)CC(=O)O/N=C\[S@](C)=O: 242
- CC(=O)CCC(=O)SC[N+](=O)[O-]: 241
- CS(=O)(=O)[C@](O)(C#N)C[C@@H]1CO1: 195
- CC(=O)OCC(=O)/N=C\[S@](C)=O: 110
- COC(=O)[C@H]1C(=O)N[C@@H]1[S@@](C)=O: 89
- CS(=O)(=O)N1C[C@H](C=O)CC1=O: 18
- CS(=O)(=O)[C@H](C#N)CCC(=O)O: 0

C5H7NO3 (±0.8 kJ/mol):

- CO[C@H]1NC(=O)[C@H]1C=O: 7
- CO[C@H]1NC(=O)[C@@H]1C=O: 0

C6H11BClF2NO2 (±1 kJ/mol):

- OB(O)[C@H]1CCC[C@](Cl)(C(F)F)N1: 19
- OB(O)[C@H]1CCC[C@@](Cl)(C(F)F)N1: 0

C7H9NOS (±1.9 kJ/mol):

- CSc1nc(C2CC2)co1: 95
- CSc1coc(C2CC2)n1: 94
- CSc1cccnc1CO: 0

C7H12O (±0.8 kJ/mol):

- C=C(C)[C@H]1C[C@H]1OC: 7
- C=C(C)[C@H]1C[C@@H]1OC: 0

C5H6F3NO3 (±0.9 kJ/mol):

- CC(=O)C/C(=N/O)OC(F)(F)F: 5
- CC(=O)C/C(=N\O)OC(F)(F)F: 0